Calculated positions (Å) and forces (meV/Å, ±9), distorted molecules. Atoms in the order of the SMILES, hydrogens last

**CC(=O)[C@@H]1COC(=O)[C@H]1Cl**

Energy above the relaxed shape: 7196 meV

Positions:
C1 -2.052 -0.311 1.201
C2 -0.914 -0.905 0.733
O3 -0.284 -2.014 1.046
C4 -0.288 -0.018 -0.418
C5 0.703 -0.646 -1.578
O6 1.637 0.277 -1.820
C7 1.824 1.119 -0.877
O8 2.774 1.999 -1.178
C9 1.099 0.743 0.269
Cl10 0.439 2.190 1.024
H11 -2.649 -1.214 2.021
H12 -2.918 -0.035 0.366
H13 -1.937 0.606 1.489
H14 -0.687 0.672 -0.663
H15 -0.079 -0.975 -2.140
H16 1.128 -1.661 -1.039
H17 1.640 0.157 0.968

Forces:
C1 -8696 -6471 741
C2 6976 -4623 -3558
O3 -3297 4865 -833
C4 14354 -15436 7346
C5 -2076 -4210 6916
O6 87 -942 -4093
C7 8013 5495 -3375
O8 -4982 -3431 2846
C9 -4673 569 1606
Cl10 203 568 826
H11 1755 3341 -2130
H12 2269 -1382 1453
H13 1044 5227 2793
H14 -9804 14961 -5804
H15 -835 -352 -3826
H16 -687 2494 -1408
H17 347 -673 500

**CS(=O)(=O)[C@@H]1CCC[C@H](N=[N+]=[N-])C1**

Energy above the relaxed shape: 1057 meV

Positions:
C1 1.420 -2.493 1.796
S2 0.384 -2.471 0.364
O3 1.217 -2.673 -0.787
O4 -0.719 -3.354 0.616
C5 -0.268 -0.806 0.299
C6 -1.275 -0.747 -0.851
C7 -1.853 0.660 -0.968
C8 -0.751 1.699 -1.141
C9 0.234 1.620 0.017
N10 1.367 2.557 -0.148
N11 1.033 3.743 -0.147
N12 0.835 4.862 -0.156
C13 0.698 0.233 -0.037
H14 2.275 -1.840 1.647
H15 0.837 -2.204 2.667
H16 1.748 -3.525 1.892
H17 -0.789 -0.670 1.251
H18 -0.761 -1.013 -1.777
H19 -2.062 -1.480 -0.688
H20 -2.542 0.704 -1.812
H21 -2.438 0.892 -0.073
H22 -1.177 2.703 -1.200
H23 -0.206 1.518 -2.069
H24 -0.288 1.862 0.950
H25 1.535 0.214 0.968
H26 1.403 0.011 -0.777

Forces:
C1 -10 37 -1
S2 244 -10 -21
O3 -36 25 1
O4 12 139 -8
C5 -1650 -668 -947
C6 -735 -568 3
C7 0 -17 31
C8 -437 825 -134
C9 -1249 1012 -1155
N10 68 -299 25
N11 -74 5 -2
N12 33 -102 6
C13 5244 -4 6585
H14 -36 1 1
H15 10 1 -3
H16 -1 -31 -7
H17 152 188 -22
H18 22 -14 19
H19 -112 9 -108
H20 24 -9 9
H21 4 -4 1
H22 -109 10 -107
H23 25 6 13
H24 87 -234 17
H25 -1847 8 -2444
H26 373 -306 -1751

**CC(=O)/C=C/CC#N**

Energy above the relaxed shape: 829 meV

Positions:
C1 -0.059 0.979 2.518
C2 -0.085 -0.185 1.621
O3 -0.206 -1.302 2.111
C4 -0.022 0.039 0.142
C5 0.006 -1.025 -0.725
C6 0.114 -0.984 -2.146
C7 0.216 0.468 -2.690
N8 0.274 1.560 -3.011
H9 -0.189 0.810 3.499
H10 0.803 1.612 2.263
H11 -0.885 1.732 2.226
H12 0.018 1.149 -0.204
H13 -0.135 -1.987 -0.237
H14 0.995 -1.430 -2.544
H15 -0.804 -1.379 -2.743

Forces:
C1 -712 3678 -4094
C2 -676 -1452 362
O3 184 247 -642
C4 301 870 -1370
C5 -646 1128 3656
C6 -1717 2595 -4097
C7 -285 -3445 1582
N8 127 1914 -695
H9 3 -1022 3237
H10 181 -338 474
H11 818 -1278 196
H12 42 -2182 432
H13 258 -16 -196
H14 603 -889 -132
H15 1520 188 1287

**O=C(Cc1ccco1)/N=C/[C@@H]1CO1**

Energy above the relaxed shape: 737 meV

Positions:
O1 -0.302 3.084 -0.599
C2 0.352 2.034 -0.443
C3 1.428 1.956 0.678
C4 1.287 0.565 1.366
C5 2.088 -0.479 1.493
C6 1.368 -1.500 2.304
C7 0.197 -0.878 2.541
O8 0.109 0.331 1.963
N9 0.193 0.920 -1.258
C10 -0.907 0.294 -1.190
C11 -1.120 -0.858 -2.082
C12 -2.535 -1.167 -2.548
O13 -1.993 -1.873 -1.536
H14 2.362 1.888 0.141
H15 1.355 2.747 1.320
H16 3.121 -0.593 1.092
H17 1.702 -2.432 2.602
H18 -0.672 -1.237 3.062
H19 -1.691 0.501 -0.497
H20 -0.320 -1.185 -2.645
H21 -3.289 -0.457 -2.280
H22 -2.662 -1.616 -3.484

Forces:
O1 1273 -2244 88
C2 -1025 3090 1005
C3 -832 -4671 -2290
C4 44 2794 -1017
C5 2178 -2531 345
C6 238 3332 -1650
C7 -659 -1350 519
O8 -844 440 532
N9 243 184 193
C10 567 -915 -923
C11 -3011 469 799
C12 812 2261 -118
O13 1136 -1302 1510
H14 504 358 88
H15 -199 1981 1474
H16 -1137 253 410
H17 444 -1456 507
H18 -135 214 15
H19 -567 381 581
H20 1509 -760 -1013
H21 -470 320 153
H22 -68 -848 -1213

**O=NOCC(=O)CF**

Energy above the relaxed shape: 296 meV

Positions:
O1 -1.251 -3.185 -1.135
N2 -1.003 -2.311 -0.408
O3 -1.281 -1.039 -1.030
C4 -0.828 -0.108 -0.115
C5 0.632 0.144 -0.138
O6 1.378 -0.624 -0.689
C7 1.190 1.329 0.622
F8 0.178 2.047 1.231
H9 -1.347 0.904 -0.486
H10 -1.219 -0.207 0.870
H11 1.718 1.982 -0.072
H12 1.882 0.974 1.384

Forces:
O1 -6 -161 54
N2 -96 -422 -366
O3 265 -866 205
C4 -1939 4399 -1569
C5 520 -681 329
O6 459 26 -292
C7 -151 100 -100
F8 28 5 28
H9 1124 -1888 835
H10 -180 -471 885
H11 4 -16 10
H12 -28 -24 -19

**O=[N+]([O-])Nc1ccc(F)cc1**

Energy above the relaxed shape: 3549 meV

Positions:
O1 3.048 -1.050 2.115
N2 2.045 -0.421 1.828
O3 1.774 0.715 2.154
N4 1.089 -1.136 1.098
C5 0.196 -0.417 0.259
C6 -0.774 0.414 0.813
C7 -1.666 1.076 -0.016
C8 -1.328 0.680 -1.143
F9 -2.462 1.501 -2.180
C10 -0.648 0.035 -1.953
C11 0.262 -0.604 -1.118
H12 1.568 -1.920 0.680
H13 -0.818 0.543 1.883
H14 -2.422 1.734 0.385
H15 -0.622 -0.097 -3.024
H16 1.023 -1.244 -1.540

Forces:
O1 -37 -14 -30
N2 64 85 63
O3 -20 -24 -37
N4 -31 -48 -17
C5 302 -208 211
C6 513 -238 1976
C7 -21 840 7603
C8 -9097 6613 -8222
F9 1607 -1169 1462
C10 5436 -4773 -2698
C11 1571 -1239 -12
H12 -23 3 7
H13 94 -86 88
H14 17 -86 -711
H15 -497 432 234
H16 123 -86 85

**C#CC/C(=N/CNC(C)=O)OC**

Energy above the relaxed shape: 2570 meV

Positions:
C1 0.161 -0.729 -4.351
C2 -0.314 -0.165 -3.541
C3 -1.025 0.523 -2.344
C4 -0.704 -0.144 -0.991
N5 -0.057 0.585 -0.178
C6 0.294 -0.119 1.046
N7 1.010 0.769 1.841
C8 1.413 0.607 3.055
C9 2.197 1.670 3.828
O10 1.153 -0.488 3.632
O11 -1.181 -1.310 -0.715
C12 -2.098 -1.942 -1.562
H13 0.789 -1.259 -5.162
H14 -0.746 1.561 -2.377
H15 -2.185 0.502 -2.564
H16 -0.640 -0.281 1.603
H17 0.800 -0.956 0.968
H18 1.260 1.787 1.382
H19 1.616 1.981 4.670
H20 2.425 2.548 3.199
H21 3.195 1.231 4.014
H22 -3.087 -1.445 -1.588
H23 -1.796 -2.117 -2.612
H24 -2.364 -2.888 -1.203

Forces:
C1 8712 -9087 -13477
C2 -8070 8514 13426
C3 -1420 -1621 -2128
C4 -30 3756 -2147
N5 1003 -1183 139
C6 -4369 3748 887
N7 2346 7245 -2968
C8 98 -3081 3845
C9 699 -82 -2299
O10 452 1548 -554
O11 -218 -2384 727
C12 -1583 513 -1823
H13 -1737 1277 1961
H14 237 218 521
H15 2221 -96 427
H16 63 -686 -159
H17 2270 -4337 -934
H18 -1028 -3676 1294
H19 95 -88 694
H20 -338 -159 214
H21 -764 143 609
H22 642 377 42
H23 404 537 609
H24 321 -1397 1093

**CC(=O)O[C@@H]1CC[C@H]1P(C)C**

Energy above the relaxed shape: 4910 meV

Positions:
C1 -3.171 -1.754 1.137
C2 -2.062 -0.693 1.165
O3 -1.170 -0.750 2.161
O4 -2.024 0.115 0.204
C5 -0.929 1.079 0.237
C6 -1.027 1.993 -0.940
C7 0.370 2.060 -1.236
C8 0.552 0.605 -0.692
P9 1.909 0.210 0.525
C10 3.096 0.063 -0.738
C11 1.545 -1.764 0.629
H12 -2.959 -2.339 0.344
H13 -3.192 -2.258 2.022
H14 -4.044 -1.167 0.884
H15 -0.735 1.291 1.212
H16 -1.560 3.012 -0.669
H17 -1.564 1.570 -1.855
H18 0.999 2.644 -0.701
H19 0.794 2.079 -2.160
H20 0.100 -0.182 -1.230
H21 2.852 -0.591 -1.661
H22 4.096 -0.244 -0.433
H23 3.433 1.149 -1.178
H24 0.770 -1.910 1.525
H25 1.363 -2.174 -0.143
H26 2.595 -1.944 1.130

Forces:
C1 491 4793 -565
C2 3448 -3759 7253
O3 -3813 778 -4531
O4 534 2085 -1850
C5 962 -3033 -4827
C6 -4731 3867 -59
C7 1590 -3691 199
C8 -1816 1566 4364
P9 -2723 -2176 -352
C10 3327 1608 -4149
C11 3502 7503 14361
H12 548 -2233 -2551
H13 -236 -1185 2262
H14 -665 -371 247
H15 573 1316 2433
H16 787 -1672 -836
H17 390 164 1682
H18 1336 2209 2274
H19 210 506 -3222
H20 142 -908 -1188
H21 76 1038 1484
H22 -53 -440 463
H23 -1254 -2234 871
H24 1522 224 -2280
H25 -2209 -5358 -10228
H26 -1936 -596 -1254